Computed electron affinities of radicals (gas phase, 298.15 K, ±0.02 eV)

radical: anion | electron affinity (eV)
[NH]c1ccc(CSCc2ccccc2)cc1: [NH-]c1ccc(CSCc2ccccc2)cc1 | 1.848
O=C(O)[CH]CCCCC(F)(F)F: O=C(O)[CH-]CCCCC(F)(F)F | 1.942
[CH2]C(=O)Nc1cccc2scnc12: [CH2-]C(=O)Nc1cccc2scnc12 | 1.990
[CH2]S(=O)(=O)N1CCOC(C)C1: [CH2-]S(=O)(=O)N1CCOC(C)C1 | 2.300
N#C[C](CC1CO1)B(O)O: N#C[C-](CC1CO1)B(O)O | 2.418
C#CC1[CH]C(=O)N(C=O)C1: C#CC1[CH-]C(=O)N(C=O)C1 | 2.491
CCc1cccnc1[S]: CCc1cccnc1[S-] | 2.631
CC(=O)[N]c1cccc2scnc12: CC(=O)[N-]c1cccc2scnc12 | 2.693
[C]#CC1CC(=O)N(C=O)C1: [C-]#CC1CC(=O)N(C=O)C1 | 3.528
[O]C(=O)CCCCCC(F)(F)F: O=C([O-])CCCCCC(F)(F)F | 3.579
N#CC(CC1CO1)B([O])O: N#CC(CC1CO1)B([O-])O | 3.838